A molecule relaxed and distorted: calculated positions (Å); atoms in the order of the SMILES, hydrogens last

FC(F)(F)O/C=C/OCOc1ccccc1

Relaxed:
atom x y z
F1 3.05 -2.41 -1.75
C2 3.44 -2.38 -0.47
F3 4.52 -3.13 -0.35
F4 3.76 -1.12 -0.19
O5 2.51 -2.87 0.36
C6 1.27 -2.22 0.31
C7 0.76 -1.82 1.47
O8 -0.47 -1.28 1.67
C9 -1.37 -1.34 0.59
O10 -1.00 -0.54 -0.49
C11 -1.17 0.82 -0.38
C12 -1.07 1.53 -1.57
C13 -1.23 2.90 -1.56
C14 -1.50 3.58 -0.37
C15 -1.59 2.86 0.81
C16 -1.42 1.47 0.82
H17 0.82 -2.13 -0.66
H18 1.32 -1.91 2.39
H19 -1.41 -2.36 0.21
H20 -2.33 -1.03 1.00
H21 -0.88 0.99 -2.49
H22 -1.16 3.45 -2.49
H23 -1.62 4.65 -0.37
H24 -1.78 3.37 1.74
H25 -1.45 0.93 1.75

1.19 eV higher:
atom x y z
F1 3.04 -2.43 -1.73
C2 3.44 -2.37 -0.49
F3 4.48 -3.11 -0.36
F4 3.76 -1.16 -0.13
O5 2.46 -2.86 0.38
C6 1.23 -2.18 0.28
C7 0.80 -1.76 1.50
O8 -0.51 -1.25 1.68
C9 -1.39 -1.39 0.64
O10 -1.00 -0.58 -0.55
C11 -1.13 0.79 -0.37
C12 -1.04 1.48 -1.56
C13 -1.27 2.92 -1.51
C14 -1.57 3.62 -0.35
C15 -1.63 2.90 0.83
C16 -1.36 1.48 0.80
H17 0.85 -2.13 -0.63
H18 1.34 -1.89 2.42
H19 -1.41 -2.39 0.17
H20 -2.33 -1.05 1.01
H21 -0.91 0.90 -2.51
H22 -1.19 3.43 -2.48
H23 -1.71 4.65 -0.39
H24 -1.82 3.35 1.74
H25 -1.50 0.87 1.80